Heats of reaction, calculated (isolated molecules, 298.15 K, ±0.8 kcal/mol):

| reaction | type | ΔH (kcal/mol) |
| --- | --- | --- |
| Brc1ccncc1C1CC1 + chlorine, ClCl = ClC1CC1c1cnccc1Br + hydrogen chloride, Cl | chlorination of a saturated carbon | -28.0 |
| Brc1cnccc1-c1ccccc1 + hydrogen chloride, Cl = Clc1cnccc1-c1ccccc1 + hydrogen bromide, Br | exchange of bromine for chlorine | 0.4 |
| C#Cc1ccncc1Br + hydrogen, [H][H] = C=Cc1ccncc1Br | hydrogenation of the C#C bond to C=C | -42.2 |
| C#Cc1ccncc1C(=O)OC + chlorine, ClCl = C#Cc1cc(Cl)ncc1C(=O)OC + hydrogen chloride, Cl | chlorination of the aromatic ring | -30.2 |
| C#Cc1ccncc1C(C)(C)C + chlorine, ClCl = C#Cc1cc(Cl)ncc1C(C)(C)C + hydrogen chloride, Cl | chlorination of the aromatic ring | -30.6 |
| C#Cc1ccncc1C(C)C + nitric acid, O[N+](=O)[O-] = C#Cc1c(C(C)C)cncc1[N+](=O)[O-] + water, O | nitration of the aromatic ring with nitric acid | -23.9 |